## Enthalpies of isomers, calculated (gas phase, 298.15 K)

### C13H8N6O3S (±4 kJ/mol)

isomer: relative enthalpy (kJ/mol)
- O=S(=O)(Nc1nnon1)c1ccc2ccc3nnccc3c2c1: 0.0
- Nc1cnnn1C(=O)c1cc(NO)c2nsc(C#CC=O)c2c1: 93.8

### C3H7NSi (±1 kJ/mol)

- C[SiH2]CC#N: 0.0
- C[C@@H]([SiH3])C#N: 50.9
- N#CCC[SiH3]: 54.1
- C#CC[SiH2]N: 85.8
- C=C/C=N/[SiH3]: 86.9
- N=C/C=C/[SiH3]: 125.5
- NC=C=C[SiH3]: 194.4

### C16H25N3O2S2 (±1.4 kJ/mol)

- CO[C@@H](C)Oc1nsnc1[C@@H](C)N1C[C@@H]2[C@H]3CCCC[C@H]3[C@@H]2S1: 0.0
- CO[C@@H](C)Oc1nsnc1[C@@H](C)N1C[C@@H]2[C@@H]3CCCC[C@H]3[C@@H]2S1: 25.1
- CO[C@@H](C)Oc1nsnc1[C@@H](C)N1C[C@@H]2[C@@H]3CCCC[C@@H]3[C@H]2S1: 92.1